A distorted molecule, calculated positions (Å) and forces (kJ/mol/Å, ±0.9). Atoms in the order of the SMILES, hydrogens last

# CC(=O)CC[C@H](Cl)[S@@](C)=O

Energy above the relaxed shape: 44.2 kJ/mol

atom x y z Fx Fy Fz
C1 0.783 -2.329 -1.546 37.5 -28.5 10.2
C2 0.320 -0.902 -1.579 824.4 -245.4 318.9
O3 -0.683 -0.605 -1.969 -912.4 268.9 -354.2
C4 1.294 0.126 -1.046 47.0 9.3 23.2
C5 0.639 1.445 -0.646 0.7 -7.0 -2.3
C6 -0.527 1.320 0.324 -1.3 -0.3 -2.0
Cl7 -1.132 2.947 0.726 -0.7 -0.3 0.0
S8 -0.052 0.507 1.890 1.6 -4.1 -0.1
C9 -1.696 0.420 2.600 -1.0 0.5 -0.4
O10 0.289 -0.894 1.522 -1.8 2.9 1.0
H11 0.813 -2.641 -0.502 1.4 -3.3 1.0
H12 1.794 -2.415 -1.946 0.1 -4.5 1.5
H13 0.099 -2.960 -2.105 -1.0 1.1 -0.7
H14 2.013 0.324 -1.847 1.9 1.1 0.7
H15 1.851 -0.316 -0.224 3.7 4.3 0.4
H16 0.240 1.937 -1.532 -0.6 2.2 -0.6
H17 1.386 2.109 -0.211 0.1 1.5 0.0
H18 -1.346 0.748 -0.107 -0.1 1.3 2.3
H19 -1.588 -0.151 3.519 0.7 -0.1 0.0
H20 -2.073 1.416 2.811 -0.1 0.8 0.7
H21 -2.338 -0.113 1.902 -0.5 -0.4 0.2